**Calculated tautomeric equilibria (gas phase, 298.15 K, ±2 kJ/mol)**

{"tautomer_a": "CCc1ccncc1NC(C)=O", "tautomer_b": "CCc1ccncc1N=C(C)O", "delta_h_a_to_b_kj_per_mol": 32.1, "delta_g_a_to_b_kj_per_mol": 33.7, "b_at_equilibrium": "<1"}
{"tautomer_a": "CCc1ccncc1NC(C)=O", "tautomer_b": "C=C(O)Nc1cnccc1CC", "delta_h_a_to_b_kj_per_mol": 97.0, "delta_g_a_to_b_kj_per_mol": 99.1, "b_at_equilibrium": "<1"}